Calculated bonds broken and formed (isolated molecules, 298.15 K, bond dissociation enthalpies in kcal/mol, ±0.5 kcal/mol)

C#Cc1cscc1CN + hydrogen sulfide, S → NCS + C#Cc1ccsc1
Broken: C-C in C#Cc1cscc1CN 100.6, S-H in hydrogen sulfide, S 90.9
Formed: C-S in NCS 69.1, C-H in C#Cc1ccsc1 116.6
ΔH = 191.5 - 185.7 = 5.8 kcal/mol